## Calculated acidities of COC(=O)c1cc(NN)ncc1Nc1nnco1 (isolated molecules, 298.15 K, from a machine-learned potential, ±0.7 kcal/mol)

ion formed: atom; deprotonation enthalpy (kcal/mol)
- COC(=O)c1cc(NN)ncc1[N-]c1nnco1: N; 337.0
- COC(=O)c1cc([N-]N)ncc1Nc1nnco1: N; 347.2
- COC(=O)c1cc(N[NH-])ncc1Nc1nnco1: N; 364.7